## Tautomeric equilibria (calculated, gas phase, 298.15 K, from a machine-learned potential, ±0.5 kcal/mol)

tautomer A	tautomer B	ΔH (A to B) (kcal/mol)	ΔG (A to B) (kcal/mol)	B at equilibrium (%)
COC(=O)C1CCC=C1C	COC(O)=C1CCC=C1C	24.7	24.2	<1
COCC1=CCCC1OC(C)=O	C=C(O)OC1CCC=C1COC	25.5	26.3	<1